## Conformers of N[C@H]1C(=O)OC[C@@H]1CF, calculated (gas phase, atoms numbered as in the SMILES, hydrogens last, ±0.4 kJ/mol)

conformer: shape | energy above the lowest (kJ/mol)
- 1: H10-N1-C2-C3 -49°; C6-C7-C8-F9 -57° | 0.0
- 2: H10-N1-C2-C3 147°; C6-C7-C8-F9 60° | 4.1
- 3: H10-N1-C2-C3 57°; C6-C7-C8-F9 -177° | 8.1
- 4: H10-N1-C2-C3 173°; C6-C7-C8-F9 -58° | 12.7
- 5: H10-N1-C2-C3 -65°; C6-C7-C8-F9 170° | 13.5